# Tautomeric equilibria, calculated (isolated molecules, 298.15 K, ±0.3 to 0.7 kcal/mol)

tautomer A: tautomer B; ΔH (A to B) (kcal/mol); ΔG (A to B) (kcal/mol)
CC=C1C=CC(Cc2ccccc2)=N1: C=Cc1ccc(Cc2ccccc2)[nH]1; -6.8; -6.8
CC=C1C=CC(Cl)=N1: C=Cc1ccc(Cl)[nH]1; -4.2; -4.3
C=CC1=CCC(O)=N1: C=Cc1ccc(O)[nH]1; -2.6; -3.3
CC=C1C=CC(=O)N1: C=Cc1ccc(O)[nH]1; 13.9; 14.2
CCC1=NC(=O)C=C1: C=Cc1ccc(O)[nH]1; -1.4; -1.2
C=CC1=CCC(=O)N1: C=Cc1ccc(O)[nH]1; 8.2; 8.2
CC=C1C=CC=N1: C=Cc1ccc[nH]1; -8.9; -8.9
CC(O)=Cc1ccc(C(F)(F)F)[nH]1: CC(=O)Cc1ccc(C(F)(F)F)[nH]1; -6.4; -6.8
C=C(O)Cc1ccc(C(F)(F)F)[nH]1: CC(=O)Cc1ccc(C(F)(F)F)[nH]1; -11.8; -12.3
CC(O)=Cc1ccc(C=C(O)O)[nH]1: CC(=O)Cc1ccc(CC(=O)O)[nH]1; -26.3; -26.8
CC(O)=Cc1ccc(CC(=O)O)[nH]1: CC(=O)Cc1ccc(CC(=O)O)[nH]1; -5.7; -6.4
C=C(O)Cc1ccc(CC(=O)O)[nH]1: CC(=O)Cc1ccc(CC(=O)O)[nH]1; -11.2; -11.8
C=C(O)Cc1ccc(C=C(O)O)[nH]1: CC(=O)Cc1ccc(CC(=O)O)[nH]1; -32.0; -32.8
C=C(O)Oc1ccc(CC(C)=O)[nH]1: CC(=O)Cc1ccc(OC(C)=O)[nH]1; -26.0; -26.9
CC(=O)Oc1ccc(C=C(C)O)[nH]1: CC(=O)Cc1ccc(OC(C)=O)[nH]1; -5.9; -6.2
C=C(O)Cc1ccc(OC(C)=O)[nH]1: CC(=O)Cc1ccc(OC(C)=O)[nH]1; -11.2; -11.8
C=C(O)Cc1ccc(OC(=C)O)[nH]1: CC(=O)Cc1ccc(OC(C)=O)[nH]1; -37.8; -39.2
CC(=O)N=C1CC=C(C2CC2)N1: CC(=O)Nc1ccc(C2CC2)[nH]1; -7.8; -8.2
C=C(O)N=C1CC=C(C2CC2)N1: CC(=O)Nc1ccc(C2CC2)[nH]1; -30.8; -31.5
C=C(O)NC1=NC(C2CC2)=CC1: CC(=O)Nc1ccc(C2CC2)[nH]1; -27.5; -28.4
CC(=O)NC1=NC(C2CC2)=CC1: CC(=O)Nc1ccc(C2CC2)[nH]1; -8.0; -7.8
CC(O)=NC1=NC(Cc2ccccc2)=CC1: CC(=O)Nc1ccc(Cc2ccccc2)[nH]1; -12.2; -12.9
CC(=O)NC1=NC(Cc2ccccc2)=CC1: CC(=O)Nc1ccc(Cc2ccccc2)[nH]1; -7.2; -7.0
CC(O)=Nc1ccc(Cc2ccccc2)[nH]1: CC(=O)Nc1ccc(Cc2ccccc2)[nH]1; -10.4; -11.1
C=C(O)Nc1ccc(Cc2ccccc2)[nH]1: CC(=O)Nc1ccc(Cc2ccccc2)[nH]1; -26.0; -26.2
C=C(O)N=C1CC=C(F)N1: CC(=O)Nc1ccc(F)[nH]1; -28.7; -29.1
C=C(O)Nc1ccc(F)[nH]1: CC(=O)Nc1ccc(F)[nH]1; -26.3; -26.4
CC(=O)N=C1CC=C(F)N1: CC(=O)Nc1ccc(F)[nH]1; -7.1; -7.5
CC(O)=NC1=CCC(F)=N1: CC(=O)Nc1ccc(F)[nH]1; -11.2; -12.1
C=C(O)NC1=CCC(OC(=C)O)=N1: CC(=O)Nc1ccc(OC(C)=O)[nH]1; -49.2; -50.6
CC(=O)NC1=NC(OC(C)=O)=CC1: CC(=O)Nc1ccc(OC(C)=O)[nH]1; -4.1; -4.3
C=C(O)OC1=NC(NC(C)=O)=CC1: CC(=O)Nc1ccc(OC(C)=O)[nH]1; -25.8; -26.7
C=C(O)Nc1ccc(OC(=C)O)[nH]1: CC(=O)Nc1ccc(OC(C)=O)[nH]1; -52.1; -53.0
CC(=O)N=C1CC=C(S)N1: CC(=O)Nc1ccc(S)[nH]1; -10.6; -10.8
CC(O)=NC1=CCC(S)=N1: CC(=O)Nc1ccc(S)[nH]1; -16.7; -17.5
CC(O)=Nc1ccc(S)[nH]1: CC(=O)Nc1ccc(S)[nH]1; -10.7; -11.4
C=C(O)N=C1CCC(=S)N1: CC(=O)Nc1ccc(S)[nH]1; -17.5; -18.3